## Proton affinities (calculated, gas phase, 298.15 K, ±2 kJ/mol)

### NS(=O)(=O)c1nnc[nH]1

ion formed: atom | proton affinity (kJ/mol)
- NS(=O)(=O)c1n[nH+]c[nH]1: N | 889
- NS(=O)(=O)c1[nH]cn[nH+]1: N | 888
- NS(=O)(=[OH+])c1nnc[nH]1: O | 771

### NS(=O)(=O)c1nncn1C=O

- NS(=O)(=O)c1n[nH+]cn1C=O: N | 868
- NS(=O)(=O)c1[nH+]ncn1C=O: N | 862
- NS(=O)(=[OH+])c1nncn1C=O: O | 772
- NS(=O)(=O)c1nncn1C=[OH+]: O | 770

### NS(=O)(=O)c1nnnc2ccncc12

- NS(=O)(=O)c1nnnc2cc[nH+]cc12: N | 874
- NS(=O)(=O)c1[nH+]nnc2ccncc12: N | 865
- NS(=O)(=O)c1n[nH+]nc2ccncc12: N | 861
- NS(=O)(=O)c1nn[nH+]c2ccncc12: N | 842
- NS(=O)(=[OH+])c1nnnc2ccncc12: O | 776

### NS(=O)(=O)c1nnnn1C(F)F

- NS(=O)(=O)c1[nH+]nnn1C(F)F: N | 827
- NS(=O)(=O)c1n[nH+]nn1C(F)F: N | 812
- NS(=O)(=O)c1nn[nH+]n1C(F)F: N | 761
- NS(=O)(=[OH+])c1nnnn1C(F)F: O | 736